## Computed bond strengths (gas phase, 298.15 K, ±0.02 eV)

### COc1ccc(-c2ccnc(CCO)n2)cc1

bond  radicals formed                                          bond dissociation enthalpy (eV)
C-O   methyl radical ([CH3]) + [O]c1ccc(-c2ccnc(CCO)n2)cc1     2.823
C-C   [CH2]c1nccc(-c2ccc(OC)cc2)n1 + [CH2]O                    3.478
C-H   COc1ccc(-c2ccnc([CH]CO)n2)cc1 + hydrogen atom ([H])      3.950
C-H   COc1ccc(-c2ccnc(C[CH]O)n2)cc1 + hydrogen atom ([H])      4.084
C-O   [CH2]Cc1nccc(-c2ccc(OC)cc2)n1 + hydroxyl radical ([OH])  4.231
C-H   [CH2]Oc1ccc(-c2ccnc(CCO)n2)cc1 + hydrogen atom ([H])     4.253
C-O   methoxy radical (C[O]) + OCCc1nccc(-c2cc[c]cc2)n1        4.459
C-C   COc1ccc(-c2ccn[c]n2)cc1 + [CH2]CO                        4.534
C-H   COc1ccc(-c2c[c]nc(CCO)n2)cc1 + hydrogen atom ([H])       4.621
O-H   COc1ccc(-c2ccnc(CC[O])n2)cc1 + hydrogen atom ([H])       4.669
C-H   COc1c[c]c(-c2ccnc(CCO)n2)cc1 + hydrogen atom ([H])       4.837
C-H   COc1[c]cc(-c2ccnc(CCO)n2)cc1 + hydrogen atom ([H])       4.887
C-H   COc1ccc(-c2[c]cnc(CCO)n2)cc1 + hydrogen atom ([H])       4.910
C-C   COc1cc[c]cc1 + OCCc1n[c]ccn1                             5.034

### CC(CNO)C1CCC(P(C)C)O1

bond  radicals formed                                    bond dissociation enthalpy (eV)
N-O   CC(C[NH])C1CCC(P(C)C)O1 + hydroxyl radical ([OH])  2.774
C-P   CC(CNO)C1CC[CH]O1 + C[P]C                          2.969
C-N   [CH2]C(C)C1CCC(P(C)C)O1 + [NH]O                    3.111
O-H   CC(CN[O])C1CCC(P(C)C)O1 + hydrogen atom ([H])      3.286
C-P   C[P]C1CCC(C(C)CNO)O1 + methyl radical ([CH3])      3.303
N-H   CC(C[N]O)C1CCC(P(C)C)O1 + hydrogen atom ([H])      3.602
C-C   C[CH]C1CCC(P(C)C)O1 + [CH2]NO                      3.722
C-C   C[CH]CNO + CP(C)C1CC[CH]O1                         3.753
C-C   methyl radical ([CH3]) + CP(C)C1CCC([CH]CNO)O1     3.832
C-H   CC(CNO)C1CC[C](P(C)C)O1 + hydrogen atom ([H])      3.923
C-H   CC(CNO)[C]1CCC(P(C)C)O1 + hydrogen atom ([H])      4.016
C-H   CC([CH]NO)C1CCC(P(C)C)O1 + hydrogen atom ([H])     4.032
C-H   C[C](CNO)C1CCC(P(C)C)O1 + hydrogen atom ([H])      4.197
C-H   [CH2]P(C)C1CCC(C(C)CNO)O1 + hydrogen atom ([H])    4.240
C-H   CC(CNO)C1C[CH]C(P(C)C)O1 + hydrogen atom ([H])     4.285
C-H   CC(CNO)C1[CH]CC(P(C)C)O1 + hydrogen atom ([H])     4.312
C-H   [CH2]C(CNO)C1CCC(P(C)C)O1 + hydrogen atom ([H])    4.407

### trifluoromethyloxirane (FC(F)(F)C1CO1)

bond  radicals formed                         bond dissociation enthalpy (eV)
C-C   F[C](F)F + [CH]1CO1                     4.440
C-H   FC(F)(F)C1[CH]O1 + hydrogen atom ([H])  4.565
C-H   FC(F)(F)[C]1CO1 + hydrogen atom ([H])   4.585
C-F   fluorine atom ([F]) + F[C](F)C1CO1      5.450

### Cc1ccc2cc(C3CC3)oc2c1

bond  radicals formed                                  bond dissociation enthalpy (eV)
C-H   [CH2]c1ccc2cc(C3CC3)oc2c1 + hydrogen atom ([H])  3.798
C-H   Cc1ccc2cc([C]3CC3)oc2c1 + hydrogen atom ([H])    4.124
C-C   methyl radical ([CH3]) + [c]1ccc2cc(C3CC3)oc2c1  4.476
C-H   Cc1ccc2cc(C3[CH]C3)oc2c1 + hydrogen atom ([H])   4.721
C-H   Cc1[c]cc2cc(C3CC3)oc2c1 + hydrogen atom ([H])    4.899
C-H   Cc1c[c]c2cc(C3CC3)oc2c1 + hydrogen atom ([H])    4.906
C-H   Cc1[c]c2oc(C3CC3)cc2cc1 + hydrogen atom ([H])    4.979
C-H   Cc1ccc2[c]c(C3CC3)oc2c1 + hydrogen atom ([H])    5.196
C-C   Cc1ccc2c[c]oc2c1 + [CH]1CC1                      5.271